Conformers (computed, isolated molecules, atoms numbered as in the SMILES, hydrogens last, ±0.4 kJ/mol)

**C=CC(C=C)OC/C=C/C#CC**

conformer: shape | relative energy (kJ/mol)
1: C1-C2-C3-C4 119°; C2-C3-C4-C5 116°; C2-C3-O6-C7 -171°; C3-O6-C7-C8 67°; O6-C7-C8-C9 -123° | 0.00
2: C1-C2-C3-C4 -118°; C2-C3-C4-C5 -121°; C2-C3-O6-C7 -79°; C3-O6-C7-C8 -81°; O6-C7-C8-C9 -6° | 0.95
3: C1-C2-C3-C4 115°; C2-C3-C4-C5 118°; C2-C3-O6-C7 70°; C3-O6-C7-C8 175°; O6-C7-C8-C9 125° | 3.42
4: C1-C2-C3-C4 115°; C2-C3-C4-C5 -19°; C2-C3-O6-C7 70°; C3-O6-C7-C8 -180°; O6-C7-C8-C9 1° | 3.54
5: C1-C2-C3-C4 119°; C2-C3-C4-C5 -20°; C2-C3-O6-C7 75°; C3-O6-C7-C8 82°; O6-C7-C8-C9 8° | 4.21

**C=CC(C=C)OC/C=C\C#CC**

1: C1-C2-C3-C4 -120°; C2-C3-C4-C5 -117°; C2-C3-O6-C7 162°; C3-O6-C7-C8 -77°; O6-C7-C8-C9 119° | 0.00
2: C1-C2-C3-C4 120°; C2-C3-C4-C5 -18°; C2-C3-O6-C7 77°; C3-O6-C7-C8 77°; O6-C7-C8-C9 -119° | 1.71
3: C1-C2-C3-C4 109°; C2-C3-C4-C5 107°; C2-C3-O6-C7 159°; C3-O6-C7-C8 -74°; O6-C7-C8-C9 114° | 5.00
4: C1-C2-C3-C4 116°; C2-C3-C4-C5 120°; C2-C3-O6-C7 71°; C3-O6-C7-C8 179°; O6-C7-C8-C9 137° | 5.41
5: C1-C2-C3-C4 115°; C2-C3-C4-C5 119°; C2-C3-O6-C7 71°; C3-O6-C7-C8 177°; O6-C7-C8-C9 142° | 5.46

**C=CC(C=C)OC/C=C/C1CCC1**

1: C1-C2-C3-C4 -20°; C2-C3-C4-C5 118°; C2-C3-O6-C7 -167°; C3-O6-C7-C8 68°; O6-C7-C8-C9 -121° | 0.00
2: C1-C2-C3-C4 121°; C2-C3-C4-C5 117°; C2-C3-O6-C7 -161°; C3-O6-C7-C8 79°; O6-C7-C8-C9 8° | 0.26
3: C1-C2-C3-C4 -111°; C2-C3-C4-C5 -110°; C2-C3-O6-C7 -155°; C3-O6-C7-C8 80°; O6-C7-C8-C9 6° | 0.93
4: C1-C2-C3-C4 -20°; C2-C3-C4-C5 116°; C2-C3-O6-C7 -168°; C3-O6-C7-C8 174°; O6-C7-C8-C9 125° | 1.44
5: C1-C2-C3-C4 -15°; C2-C3-C4-C5 114°; C2-C3-O6-C7 -137°; C3-O6-C7-C8 -63°; O6-C7-C8-C9 122° | 5.90

**C=CC(C=C)OC/C=C\C1CCC1**

1: C1-C2-C3-C4 -120°; C2-C3-C4-C5 -116°; C2-C3-O6-C7 169°; C3-O6-C7-C8 -69°; O6-C7-C8-C9 126° | 0.00
2: C1-C2-C3-C4 120°; C2-C3-C4-C5 117°; C2-C3-O6-C7 -171°; C3-O6-C7-C8 64°; O6-C7-C8-C9 53° | 4.19
3: C1-C2-C3-C4 114°; C2-C3-C4-C5 -128°; C2-C3-O6-C7 -80°; C3-O6-C7-C8 -71°; O6-C7-C8-C9 108° | 5.29
4: C1-C2-C3-C4 118°; C2-C3-C4-C5 -20°; C2-C3-O6-C7 72°; C3-O6-C7-C8 177°; O6-C7-C8-C9 -68° | 9.60
5: C1-C2-C3-C4 114°; C2-C3-C4-C5 121°; C2-C3-O6-C7 71°; C3-O6-C7-C8 178°; O6-C7-C8-C9 15° | 9.88